**Reaction enthalpies from bond strengths, computed (gas phase, 298.15 K, bond dissociation enthalpies in kJ/mol, machine-learned potential, ±2 kJ/mol)**

CC(C)c1cscc1CN + C (methane) → CCN (ethylamine) + CC(C)c1ccsc1: ΔH 18.9 kJ/mol
  broken: C-C in CC(C)c1cscc1CN 406.4, C-H in C (methane) 438.0
  formed: C-C in CCN (ethylamine) 345.1, C-H in CC(C)c1ccsc1 480.4

CC(=O)NCC(=O)NCC=O + N (ammonia) → CC(=O)NC(N)C(=O)NCC=O + [H][H] (hydrogen): ΔH 49.1 kJ/mol
  broken: C-H in CC(=O)NCC(=O)NCC=O 352.8, N-H in N (ammonia) 448.6
  formed: C-N in CC(=O)NC(N)C(=O)NCC=O 316.9, H-H in [H][H] (hydrogen) 435.4